**Conformers of C#CC[C@H](Cc1ccncc1)N=O, calculated (gas phase, atoms numbered as in the SMILES, hydrogens last, ±0.004 eV)**

conformer	shape	ΔE (eV)
1	C2-C3-C4-C5 -61°; C3-C4-C5-C6 -56°; C4-C5-C6-C7 -83°; C3-C4-N12-O13 1°	0.000
2	C2-C3-C4-C5 -64°; C3-C4-C5-C6 175°; C4-C5-C6-C7 94°; C3-C4-N12-O13 -121°	0.046
3	C2-C3-C4-C5 52°; C3-C4-C5-C6 62°; C4-C5-C6-C7 -98°; C3-C4-N12-O13 -139°	0.054
4	C2-C3-C4-C5 -63°; C3-C4-C5-C6 -52°; C4-C5-C6-C7 -83°; C3-C4-N12-O13 -122°	0.062
5	C2-C3-C4-C5 -177°; C3-C4-C5-C6 64°; C4-C5-C6-C7 -105°; C3-C4-N12-O13 -134°	0.063